Bond dissociation enthalpy by substituent, computed (isolated molecules, 298.15 K, ±2 kJ/mol):

substituent: molecule; product; bond dissociation enthalpy (kJ/mol)
- hydroxymethyl: NCC(=O)c1cccc(CO)c1; NCC(=O)c1[c]c(CO)ccc1 + [H]; 470
- methoxycarbonyl: COC(=O)c1cccc(C(=O)CN)c1; COC(=O)c1[c]c(C(=O)CN)ccc1 + [H]; 471
- formyl: NCC(=O)c1cccc(C=O)c1; NCC(=O)c1[c]c(C=O)ccc1 + [H]; 471
- methylsulfonyl: CS(=O)(=O)c1cccc(C(=O)CN)c1; CS(=O)(=O)c1[c]c(C(=O)CN)ccc1 + [H]; 474
- ethyl: CCc1cccc(C(=O)CN)c1; CCc1[c]c(C(=O)CN)ccc1 + [H]; 466
- acetamido: CC(=O)Nc1cccc(C(=O)CN)c1; CC(=O)Nc1[c]c(C(=O)CN)ccc1 + [H]; 469
- cyclopropyl: NCC(=O)c1cccc(C2CC2)c1; NCC(=O)c1[c]c(C2CC2)ccc1 + [H]; 468
- acetoxy: CC(=O)Oc1cccc(C(=O)CN)c1; CC(=O)Oc1[c]c(C(=O)CN)ccc1 + [H]; 469
- aminomethyl: NCC(=O)c1cccc(CN)c1; NCC(=O)c1[c]c(CN)ccc1 + [H]; 468
- tert-butyl: CC(C)(C)c1cccc(C(=O)CN)c1; CC(C)(C)c1[c]c(C(=O)CN)ccc1 + [H]; 461
- ethynyl: C#Cc1cccc(C(=O)CN)c1; C#Cc1[c]c(C(=O)CN)ccc1 + [H]; 472
- methyl: Cc1cccc(C(=O)CN)c1; Cc1[c]c(C(=O)CN)ccc1 + [H]; 467
- cyano: N#Cc1cccc(C(=O)CN)c1; N#Cc1[c]c(C(=O)CN)ccc1 + [H]; 474
- H: NCC(=O)c1ccccc1; NCC(=O)c1[c]cccc1 + [H]; 467
- hydroxy: NCC(=O)c1cccc(O)c1; NCC(=O)c1[c]c(O)ccc1 + [H]; 473
- carboxy: NCC(=O)c1cccc(C(=O)O)c1; NCC(=O)c1[c]c(C(=O)O)ccc1 + [H]; 472
- acetyl: CC(=O)c1cccc(C(=O)CN)c1; CC(=O)c1[c]c(C(=O)CN)ccc1 + [H]; 468
- carbamoyl: NCC(=O)c1cccc(C(N)=O)c1; NCC(=O)c1[c]c(C(N)=O)ccc1 + [H]; 462
- trifluoromethyl: NCC(=O)c1cccc(C(F)(F)F)c1; NCC(=O)c1[c]c(C(F)(F)F)ccc1 + [H]; 473
- chloro: NCC(=O)c1cccc(Cl)c1; NCC(=O)c1[c]c(Cl)ccc1 + [H]; 474
- phenyl: NCC(=O)c1cccc(-c2ccccc2)c1; NCC(=O)c1[c]c(-c2ccccc2)ccc1 + [H]; 466
- nitro: NCC(=O)c1cccc([N+](=O)[O-])c1; NCC(=O)c1[c]c([N+](=O)[O-])ccc1 + [H]; 479
- methoxy: COc1cccc(C(=O)CN)c1; COc1[c]c(C(=O)CN)ccc1 + [H]; 473
- fluoro: NCC(=O)c1cccc(F)c1; NCC(=O)c1[c]c(F)ccc1 + [H]; 478
- methylthio: CSc1cccc(C(=O)CN)c1; CSc1[c]c(C(=O)CN)ccc1 + [H]; 467
- amino: NCC(=O)c1cccc(N)c1; NCC(=O)c1[c]c(N)ccc1 + [H]; 471
- isopropyl: CC(C)c1cccc(C(=O)CN)c1; CC(C)c1[c]c(C(=O)CN)ccc1 + [H]; 464
- mercapto: NCC(=O)c1cccc(S)c1; NCC(=O)c1[c]c(S)ccc1 + [H]; 471
- benzyl: NCC(=O)c1cccc(Cc2ccccc2)c1; NCC(=O)c1[c]c(Cc2ccccc2)ccc1 + [H]; 468
- bromo: NCC(=O)c1cccc(Br)c1; NCC(=O)c1[c]c(Br)ccc1 + [H]; 472
- vinyl: C=Cc1cccc(C(=O)CN)c1; C=Cc1[c]c(C(=O)CN)ccc1 + [H]; 464
- dimethylamino: CN(C)c1cccc(C(=O)CN)c1; CN(C)c1[c]c(C(=O)CN)ccc1 + [H]; 463

- H: CN(C=O)Cc1ccc(F)cc1; [CH3] + O=C[N]Cc1ccc(F)cc1; 392
- carboxy: O=CN(CC(=O)O)Cc1ccc(F)cc1; O=C[N]Cc1ccc(F)cc1 + [CH2]C(=O)O; 375
- chloromethyl: O=CN(CCCl)Cc1ccc(F)cc1; O=C[N]Cc1ccc(F)cc1 + [CH2]CCl; 395
- 2-thienyl: O=CN(Cc1ccc(F)cc1)Cc1cccs1; O=C[N]Cc1ccc(F)cc1 + [CH2]c1cccs1; 337
- oxiranyl: O=CN(Cc1ccc(F)cc1)CC1CO1; O=C[N]Cc1ccc(F)cc1 + [CH2]C1CO1; 389
- amino: NCN(C=O)Cc1ccc(F)cc1; [CH2]N + O=C[N]Cc1ccc(F)cc1; 377

- mercapto: O=C(CS)c1cccc(Cc2ccccc2)c1; O=C(CS)c1[c]ccc(Cc2ccccc2)c1 + [H]; 471
- methylthio: CSCC(=O)c1cccc(Cc2ccccc2)c1; CSCC(=O)c1[c]ccc(Cc2ccccc2)c1 + [H]; 469
- cyano: N#CCC(=O)c1cccc(Cc2ccccc2)c1; N#CCC(=O)c1[c]ccc(Cc2ccccc2)c1 + [H]; 474
- hydroxy: O=C(CO)c1cccc(Cc2ccccc2)c1; O=C(CO)c1[c]ccc(Cc2ccccc2)c1 + [H]; 471
- ethyl: CCCC(=O)c1cccc(Cc2ccccc2)c1; CCCC(=O)c1[c]ccc(Cc2ccccc2)c1 + [H]; 469
- methoxy: COCC(=O)c1cccc(Cc2ccccc2)c1; COCC(=O)c1[c]ccc(Cc2ccccc2)c1 + [H]; 469
- aminomethyl: NCCC(=O)c1cccc(Cc2ccccc2)c1; NCCC(=O)c1[c]ccc(Cc2ccccc2)c1 + [H]; 469
- ethynyl: C#CCC(=O)c1cccc(Cc2ccccc2)c1; C#CCC(=O)c1[c]ccc(Cc2ccccc2)c1 + [H]; 473
- amino: NCC(=O)c1cccc(Cc2ccccc2)c1; NCC(=O)c1[c]ccc(Cc2ccccc2)c1 + [H]; 469
- formyl: O=CCC(=O)c1cccc(Cc2ccccc2)c1; O=CCC(=O)c1[c]ccc(Cc2ccccc2)c1 + [H]; 472
- H: CC(=O)c1cccc(Cc2ccccc2)c1; CC(=O)c1[c]ccc(Cc2ccccc2)c1 + [H]; 469
- bromo: O=C(CBr)c1cccc(Cc2ccccc2)c1; O=C(CBr)c1[c]ccc(Cc2ccccc2)c1 + [H]; 471
- hydroxymethyl: O=C(CCO)c1cccc(Cc2ccccc2)c1; O=C(CCO)c1[c]ccc(Cc2ccccc2)c1 + [H]; 471
- methyl: CCC(=O)c1cccc(Cc2ccccc2)c1; CCC(=O)c1[c]ccc(Cc2ccccc2)c1 + [H]; 468
- vinyl: C=CCC(=O)c1cccc(Cc2ccccc2)c1; C=CCC(=O)c1[c]ccc(Cc2ccccc2)c1 + [H]; 468
- fluoro: O=C(CF)c1cccc(Cc2ccccc2)c1; O=C(CF)c1[c]ccc(Cc2ccccc2)c1 + [H]; 469
- chloro: O=C(CCl)c1cccc(Cc2ccccc2)c1; O=C(CCl)c1[c]ccc(Cc2ccccc2)c1 + [H]; 472